Conformers of C=Cc1cn(C(F)F)cc1/C=N/O (calculated, isolated molecules, atoms numbered as in the SMILES, hydrogens last, machine-learned potential, ±0.4 kJ/mol)

conformer	shape	energy above the lowest (kJ/mol)
1	C1-C2-C3-C4 27°; C4-N5-C6-F7 -120°; C9-C10-C11-N12 -178°; C11-N12-O13-H21 -179°	0.0
2	C1-C2-C3-C4 155°; C4-N5-C6-F7 -63°; C9-C10-C11-N12 -27°; C11-N12-O13-H21 177°	2.4
3	C1-C2-C3-C4 24°; C4-N5-C6-F7 -131°; C9-C10-C11-N12 -2°; C11-N12-O13-H21 179°	4.1
4	C1-C2-C3-C4 -26°; C4-N5-C6-F7 41°; C9-C10-C11-N12 179°; C11-N12-O13-H21 179°	5.0
5	C1-C2-C3-C4 -157°; C4-N5-C6-F7 -35°; C9-C10-C11-N12 28°; C11-N12-O13-H21 -178°	8.4